**Electron affinities of radicals (computed, gas phase, 298.15 K, ±2 kJ/mol)**

radical,anion,electron affinity (kJ/mol)
[NH]C(=O)C1CC(B(O)O)CC1B(O)O,[NH-]C(=O)C1CC(B(O)O)CC1B(O)O,340.5
NC(=O)[C]1CC(B(O)O)CC1B(O)O,NC(=O)[C-]1CC(B(O)O)CC1B(O)O,164.4
NC(=O)C1CC(B([O])O)CC1B(O)O,NC(=O)C1CC(B([O-])O)CC1B(O)O,343.8
NC(=O)C1CC(B(O)O)CC1B([O])O,NC(=O)C1CC(B(O)O)CC1B([O-])O,346.2
N#C[CH]CC(N)=S,N#C[CH-]CC(N)=S,218.4
N#CCCC([NH])=S,N#CCCC([NH-])=S,316.4